# Computed vibrations (isolated molecules, harmonic)

## CCc1cc2ccc(OC(C)=O)cc2o1, C12H12O3

Harmonic vibrations (cm^-1): 19, 43, 54, 80, 83, 129, 153, 209, 244, 281, 302, 322, 368, 404, 442, 473, 537, 577, 597, 613, 621, 676, 684, 753, 783, 791, 814, 834, 850, 865, 925, 944, 956, 977, 1017, 1030, 1070, 1092, 1117, 1129, 1154, 1172, 1205, 1251, 1266, 1289, 1292, 1317, 1380, 1398, 1409, 1422, 1471, 1480, 1487, 1491, 1508, 1517, 1520, 1638, 1653, 1670, 1823, 3039, 3048, 3068, 3072, 3124, 3131, 3143, 3184, 3196, 3213, 3231, 3262
Zero-point energy: 565 kJ/mol
Entropy at 298.15 K (vibrations below 60 cm^-1 counted as 60): 494.2 J/(mol K)
Rotational constants (GHz): 1.915, 0.272, 0.248

## N[C@@](O)(CF)C[SiH3], C3H10FNOSi

Harmonic vibrations (cm^-1): 88, 116, 156, 203, 239, 319, 351, 371, 418, 434, 490, 516, 553, 675, 779, 812, 843, 887, 948, 957, 962, 978, 1015, 1068, 1093, 1120, 1205, 1249, 1293, 1341, 1380, 1458, 1466, 1504, 1663, 2240, 2255, 2272, 3043, 3085, 3093, 3154, 3502, 3590, 3800
Zero-point energy: 353 kJ/mol
Entropy at 298.15 K (vibrations below 60 cm^-1 counted as 60): 382.3 J/(mol K)
Rotational constants (GHz): 3.476, 1.288, 1.179

## CN[C@@]1(/C=N/O)Nc2nonc2CN1C, C7H12N6O2

Harmonic vibrations (cm^-1): 50, 84, 108, 116, 150, 183, 196, 213, 221, 271, 303, 344, 368, 378, 389, 401, 418, 437, 468, 527, 563, 587, 604, 636, 713, 754, 780, 818, 861, 888, 900, 940, 958, 983, 997, 1030, 1046, 1094, 1137, 1154, 1165, 1171, 1182, 1236, 1256, 1274, 1299, 1332, 1358, 1401, 1443, 1461, 1462, 1471, 1484, 1488, 1501, 1505, 1514, 1532, 1578, 1675, 1702, 3006, 3006, 3089, 3097, 3098, 3133, 3136, 3139, 3139, 3530, 3628, 3837
Zero-point energy: 565 kJ/mol
Entropy at 298.15 K (vibrations below 60 cm^-1 counted as 60): 482.9 J/(mol K)
Rotational constants (GHz): 1.114, 0.434, 0.404